Geometry and vibrations (calculated, isolated molecules, Å, at the energy minimum):

O=S(=O)(Nc1cccc(NO)c1)[C@@]12CCCN[C@@H]1OC2, C12H17N3O4S:

Vibrational wavenumbers, cm⁻¹: 31, 50, 61, 79, 95, 116, 156, 162, 181, 204, 235, 240, 273, 280, 300, 315, 341, 352, 359, 396, 441, 451, 463, 484, 497, 527, 535, 569, 575, 631, 651, 655, 703, 711, 734, 794, 802, 850, 865, 873, 887, 891, 904, 916, 948, 961, 978, 984, 985, 1008, 1013, 1034, 1067, 1085, 1095, 1111, 1158, 1170, 1180, 1188, 1204, 1222, 1242, 1247, 1265, 1275, 1282, 1312, 1331, 1346, 1351, 1365, 1369, 1384, 1393, 1397, 1424, 1450, 1467, 1490, 1494, 1516, 1520, 1527, 1532, 1539, 1646, 1659, 3004, 3036, 3051, 3054, 3065, 3095, 3096, 3109, 3109, 3177, 3197, 3202, 3235, 3524, 3580, 3600, 3824
Zero-point energy: 788 kJ/mol
Entropy at 298.15 K (vibrations below 60 cm^-1 counted as 60): 566.1 J/(mol K)
Rotational constants (GHz): 0.485, 0.263, 0.236

37
O=S(=O)(Nc1cccc(NO)c1)[C@@]12CCCN[C@@H]1OC2
C -0.65 1.65 1.77
O 0.55 1.57 -3.41
O 2.32 1.82 0.68
H 0.12 -0.28 1.69
H -3.17 -1.77 1.17
H 1.04 -2.20 -1.38
O 1.93 -0.20 -2.34
H -1.31 1.81 -0.83
H 0.66 -5.24 1.92
C 0.13 -2.10 -0.81
H 2.94 2.08 -1.32
N -0.56 -0.28 -2.27
H 1.74 -0.14 0.24
N 0.84 -3.91 0.60
H 1.78 -3.57 0.43
S 0.79 0.66 -2.34
H -0.63 1.98 2.81
C -2.24 -1.86 0.62
H -1.62 1.19 1.58
H -1.37 3.51 0.99
H -0.43 3.26 -1.29
H -1.46 -3.41 1.89
H 2.03 3.46 -0.62
C -0.51 2.86 0.85
C 2.14 2.37 -0.64
N 0.41 0.67 1.55
C -0.43 2.42 -0.60
H 0.38 3.43 1.13
H -1.36 0.24 -2.60
C 1.29 0.82 0.46
C -0.11 -2.91 0.30
C -0.81 -1.15 -1.17
C -1.29 -2.79 1.03
C -2.01 -1.03 -0.47
C 0.83 1.59 -0.82
O 0.80 -4.29 1.96
H -2.74 -0.29 -0.76

C#Cc1cccc2cc(C(C)(C)C)[nH]c12, C14H15N:

Vibrational wavenumbers, cm⁻¹: 30, 79, 90, 123, 169, 204, 235, 249, 270, 287, 296, 308, 341, 376, 380, 414, 452, 459, 484, 539, 562, 576, 594, 611, 625, 666, 704, 705, 754, 782, 818, 838, 882, 912, 946, 958, 964, 975, 984, 1026, 1050, 1053, 1075, 1132, 1183, 1212, 1247, 1254, 1266, 1279, 1325, 1348, 1379, 1401, 1404, 1430, 1437, 1476, 1486, 1489, 1494, 1509, 1510, 1520, 1533, 1594, 1636, 1655, 2157, 3028, 3030, 3036, 3102, 3106, 3113, 3114, 3118, 3118, 3184, 3197, 3209, 3259, 3461, 3670
Zero-point energy: 658 kJ/mol
Entropy at 298.15 K (vibrations below 60 cm^-1 counted as 60): 484.3 J/(mol K)
Rotational constants (GHz): 1.051, 0.420, 0.321

30
C#Cc1cccc2cc(C(C)(C)C)[nH]c12
H 0.39 -3.43 0.43
C -3.58 1.69 -0.77
C 0.68 4.05 -1.59
C 2.26 -1.72 -0.60
H 1.84 -3.47 1.43
C -0.23 3.30 -1.32
H -1.57 -1.92 0.72
H 3.14 -2.33 -0.36
C 0.96 -2.88 1.18
H 1.61 -0.64 2.62
H 1.70 -2.23 -1.39
C -1.25 2.37 -0.98
H -4.63 1.94 -0.90
H -4.00 -0.27 -0.00
C -1.88 0.14 -0.11
H -2.91 3.60 -1.52
C -3.23 0.45 -0.27
C 1.40 -1.52 0.64
N 0.32 0.58 -0.22
H 3.08 -1.39 1.99
H 1.19 1.06 -0.38
C 0.19 -0.70 0.29
H 2.62 -0.77 -1.00
C -0.91 1.11 -0.46
C -2.61 2.64 -1.12
C 2.21 -0.79 1.72
H 1.46 4.72 -1.84
H 2.56 0.18 1.38
C -1.15 -1.00 0.37
H 0.35 -2.77 2.07